**Bonds broken and formed, calculated (gas phase, 298.15 K, bond dissociation enthalpies in kJ/mol, from a machine-learned potential, ±3 kJ/mol)**

NCCOC(=O)c1cccc(C(=O)O)c1 + hydrogen peroxide (OO) → NCCOC(=O)O + O=C(O)c1cccc(O)c1: ΔH -276 kJ/mol
  broken: C-C in NCCOC(=O)c1cccc(C(=O)O)c1 450, O-O in hydrogen peroxide (OO) 210
  formed: C-O in NCCOC(=O)O 468, C-O in O=C(O)c1cccc(O)c1 468